Proton affinities (calculated, gas phase, 298.15 K, from a machine-learned potential, ±1.8 kJ/mol)

Clc1ncno1

ion formed	atom	proton affinity (kJ/mol)
Clc1[nH+]cno1	N	803.3
Clc1nc[nH+]o1	N	780.9

Clc1nnc(CSC23NCCC2CNCS3)[nH]1

ion formed	atom	proton affinity (kJ/mol)
Clc1nnc(CSC23[NH2+]CCC2CNCS3)[nH]1	N	988.1
Clc1nnc(CSC23NCCC2C[NH2+]CS3)[nH]1	N	973.1
Clc1nnc(CSC23NCCC2CNC[SH+]3)[nH]1	S	879.5

Clc1nnc[nH]1

ion formed	atom	proton affinity (kJ/mol)
Clc1n[nH+]c[nH]1	N	893.7
Clc1[nH]cn[nH+]1	N	893.2

Clc1nnccc1Oc1nc2ccccc2[nH]1

ion formed	atom	proton affinity (kJ/mol)
Clc1n[nH+]ccc1Oc1nc2ccccc2[nH]1	N	933.0
Clc1nnccc1Oc1[nH]c2ccccc2[nH+]1	N	922.8
Clc1[nH+]nccc1Oc1nc2ccccc2[nH]1	N	915.1
Clc1nnccc1[OH+]c1nc2ccccc2[nH]1	O	685.9

Clc1nncs1

ion formed	atom	proton affinity (kJ/mol)
Clc1n[nH+]cs1	N	858.4
Clc1[nH+]ncs1	N	858.0

Clc1nnn[nH]1

ion formed	atom	proton affinity (kJ/mol)
Clc1[nH]nn[nH+]1	N	829.0
Clc1n[nH+]n[nH]1	N	825.9
Clc1nn[nH+][nH]1	N	763.0

Clc1nnon1

ion formed	atom	proton affinity (kJ/mol)
Clc1non[nH+]1	N	713.9
Clc1nno[nH+]1	N	704.5
Clc1n[nH+]on1	N	676.3

Clc1noc(Cl)n1

ion formed	atom	proton affinity (kJ/mol)
Clc1noc(Cl)[nH+]1	N	788.3
Clc1nc(Cl)o[nH+]1	N	775.9

Clc1sncc1NCc1ccccn1

ion formed	atom	proton affinity (kJ/mol)
Clc1sncc1NCc1cccc[nH+]1	N	951.6
Clc1sncc1[NH2+]Cc1ccccn1	N	923.0
Clc1s[nH+]cc1NCc1ccccn1	N	913.7

Cn1c(C(=O)OC(C)(C(=O)CS)[Si](C)(C)C)nnc1C(F)(F)F

ion formed	atom	proton affinity (kJ/mol)
Cn1c(C(F)(F)F)n[nH+]c1C(=O)OC(C)(C(=O)CS)[Si](C)(C)C	N	913.9
Cn1c(C(=O)OC(C)(C(=O)CS)[Si](C)(C)C)n[nH+]c1C(F)(F)F	N	903.6
Cn1c(C(=O)OC(C)(C(=[OH+])CS)[Si](C)(C)C)nnc1C(F)(F)F	O	873.7
Cn1c(C(=[OH+])OC(C)(C(=O)CS)[Si](C)(C)C)nnc1C(F)(F)F	O	843.8
Cn1c(C(=O)[OH+]C(C)(C(=O)CS)[Si](C)(C)C)nnc1C(F)(F)F	O	802.0

Cn1cc(CN)nn1

ion formed	atom	proton affinity (kJ/mol)
Cn1cc(CN)[nH+]n1	N	956.6
Cn1cc(C[NH3+])nn1	N	939.1
Cn1cc(CN)n[nH+]1	N	893.6